**Calculated electron affinities of radicals (isolated molecules, 298.15 K, from a machine-learned potential, ±2 kJ/mol)**

| radical | anion | electron affinity (kJ/mol) |
| --- | --- | --- |
| [NH]C(=O)c1cscc1C1CC1 | [NH-]C(=O)c1cscc1C1CC1 | 295.0 |
| [NH]C(=O)c1cscc1CO | [NH-]C(=O)c1cscc1CO | 342.5 |